## Calculated reaction enthalpies from bond strengths (gas phase, 298.15 K, bond dissociation enthalpies in kJ/mol, machine-learned potential, ±1.8 kJ/mol)

CC#CC(C)N + methane (C) → CC#CC(C)C + ammonia (N)
Broken: C-N in CC#CC(C)N 311, C-H in methane (C) 438
Formed: C-C in CC#CC(C)C 325, N-H in ammonia (N) 449
ΔH = 749 - 774 = -25 kJ/mol